Calculated positions (Å), a relaxed molecule. Atoms in no particular order

atom x y z
C1 -4.161 0.045 -0.070
H2 -0.412 1.273 3.925
H3 1.425 -2.589 -1.268
C4 1.590 -0.561 -0.282
C5 -4.431 0.868 -1.131
H6 0.903 -1.210 -2.261
H7 1.128 0.541 4.640
H8 3.303 -0.947 -2.840
H9 -4.923 -0.422 0.534
H10 -5.398 1.168 -1.500
H11 3.768 -1.711 -1.309
C12 -0.556 0.634 -0.980
C13 0.054 0.543 1.381
C14 3.031 -1.073 -1.796
C15 -2.016 0.583 -0.780
C16 0.871 0.303 2.556
H17 -2.334 -0.739 0.901
H18 -0.853 1.110 1.555
C19 -2.770 -0.119 0.133
H20 1.804 -0.232 2.438
H21 2.362 0.999 -1.598
C22 0.345 0.171 0.115
C23 2.752 0.202 -0.973
S24 -3.014 1.429 -1.896
H25 3.541 0.586 -0.328
C26 0.511 0.728 3.775
H27 1.985 -1.090 0.585
C28 1.591 -1.537 -1.486
O29 -0.102 1.044 -2.037

Bonds of each atom but hydrogen, with their lengths:
C1: C5 1.370, H9 1.079, C19 1.415
C4: C22 1.498, C23 1.552, H27 1.090, C28 1.550
C5: C1 1.370, H10 1.078, S24 1.705
C12: C15 1.475, C22 1.492, O29 1.221
C13: C16 1.451, H18 1.084, C22 1.351
C14: H8 1.086, H11 1.090, C23 1.543, C28 1.544
C15: C12 1.475, C19 1.377, S24 1.720
C16: C13 1.451, H20 1.082, C26 1.340
C19: C1 1.415, C15 1.377, H17 1.079
C22: C4 1.498, C12 1.492, C13 1.351
C23: C4 1.552, C14 1.543, H21 1.085, H25 1.089
S24: C5 1.705, C15 1.720
C26: H2 1.082, H7 1.079, C16 1.340
C28: H3 1.087, C4 1.550, H6 1.087, C14 1.544
O29: C12 1.221

Double bonds: C12=O29, C13=C22, C16=C26
Aromatic bonds: C1:C5, C1:C19, C5:S24, C15:C19, C15:S24

SMILES: C=C/C=C(/C(=O)c1cccs1)C1CCC1

Atoms in the order of the SMILES: C26, C16, C13, C22, C12, O29, C15, C19, C1, C5, S24, C4, C28, C14, C23